Reaction thermochemistry (computed, gas phase, 298.15 K, ±0.03 eV)

reaction                                                             type                                                 ΔH (eV)
C=CCC=CC(=O)O = C=CCC=C + O=C=O                                      loss of carbon dioxide                               -0.161
C=CCC=CC(=O)O + Br = C=CCC(Br)CC(=O)O                                addition of hydrogen bromide to the C=C bond         -0.698
C=CCC=CC(=O)O + [H][H] = CCCC=CC(=O)O                                hydrogenation of the C=C bond                        -1.326
C=CCC=CC(=O)O + Cl = C=CCCC(Cl)C(=O)O                                addition of hydrogen chloride to the C=C bond        -0.429
C=CCC=CC(=O)O + C=CC=C = C=CCC1CC=CCC1C(=O)O                         Diels-Alder reaction with 1,3-butadiene              -1.650
C=CCC=CC(=O)O + Br = CC(Br)CC=CC(=O)O                                addition of hydrogen bromide to the C=C bond         -0.835
C=CCC=CC(=O)O + C=CC=C = O=C(O)C=CCC1CC=CCC1                         Diels-Alder reaction with 1,3-butadiene              -1.750
C=CCC=CC(=O)O + O = C=CCCC(O)C(=O)O                                  addition of water to the C=C bond                    -0.394
COC(=O)C1CC(C2CC2)CCC1Cl + O = CO + O=C(O)C1CC(C2CC2)CCC1Cl          hydrolysis of the C(=O)-O bond                       0.232
COC(=O)C1CC(C2CC2)CCC1Cl + ClCl = COC(=O)C1C(Cl)CCC(C2CC2)C1Cl + Cl  chlorination of a saturated carbon                   -1.285
COC(=O)C1CC(C2CC2)CCC1Cl + C = CC1CC(C2CC2)CCC1Cl + COC=O            exchange of groups with methane                      0.366
COC(=O)C1CC(C2CC2)CCC1Cl + [H][H] = COC(=O)C1CC(C(C)C)CCC1Cl         opening of the three-membered ring with hydrogen     -1.528
COC(=O)C1CC(C2CC2)CCC1Cl + O = COC(=O)C1CC(C2CC2)CCC1O + Cl          exchange of chlorine for hydroxyl                    0.223
COC(=O)C1CC(C2CC2)CCC1Cl = COC(=O)C1=CCCC(C2CC2)C1 + Cl              loss of hydrogen chloride                            0.578
COC(=O)C1CC(C2CC2)CCC1Cl + [H][H] = CCCC1CCC(Cl)C(C(=O)OC)C1         opening of the three-membered ring with hydrogen     -1.529
COC(=O)C1CC(C2CC2)CCC1Cl + ClCl = COC(=O)C1CC(Cl)(C2CC2)CCC1Cl + Cl  chlorination of a saturated carbon                   -1.404
C1CSCCSC1 + ClCl = ClC1CSCCSC1 + Cl                                  chlorination of a saturated carbon                   -1.345
C1CSCCSC1 + ClCl = ClC1CSCCCS1 + Cl                                  chlorination of a saturated carbon                   -1.228
C1CSCCSC1 + OO = O=S1CCCSCC1 + O                                     oxidation of the sulfur atom with hydrogen peroxide  -2.202
C#CCC(=O)C(=O)CC#CC + [H][H] = C#CCC(=O)C(=O)CC=CC                   hydrogenation of the C#C bond to C=C                 -1.731
C#CCC(=O)C(=O)CC#CC + O = C#CCC(=O)C(O)(O)CC#CC                      hydration of the carbonyl group                      -0.450
C#CCC(=O)C(=O)CC#CC + O = C#CCC(O)(O)C(=O)CC#CC                      hydration of the carbonyl group                      -0.442
C#CCC(=O)C(=O)CC#CC + C = C#CCC(=O)C(=O)CC#C + CC                    exchange of groups with methane                      0.319
C#CCC(=O)C(=O)CC#CC + ClCl = C#CCC(=O)C(=O)C(Cl)C#CC + Cl            chlorination of a saturated carbon                   -1.022
C#CCC(=O)C(=O)CC#CC + [H][H] = C#CCC(=O)C(O)CC#CC                    hydrogenation of the C=O bond                        -0.966
C#CCC(=O)C(=O)CC#CC + CO = C#CCC(=O)C(O)(CC#CC)OC                    addition of methanol to the carbonyl group           -0.636
C#CCC(=O)C(=O)CC#CC + CO = C#CCC(O)(OC)C(=O)CC#CC                    addition of methanol to the carbonyl group           -0.631
N#CC=C=Cc1ccc(C#N)cc1 + ClCl = N#CC=C=Cc1ccc(C#N)cc1Cl + Cl          chlorination of the aromatic ring                    -1.190
N#CC=C=Cc1ccc(C#N)cc1 + Cl = N#CCC(Cl)=Cc1ccc(C#N)cc1                addition of hydrogen chloride to the C=C bond        -1.074
N#CC=C=Cc1ccc(C#N)cc1 + O = N#CC=C=Cc1ccc(C(N)=O)cc1                 addition of water to the C≡N bond                    -0.784
N#CC=C=Cc1ccc(C#N)cc1 + BrBr = N#Cc1ccc(C=C(Br)C(Br)C#N)cc1          addition of bromine to the C=C bond                  -1.314
N#CC=C=Cc1ccc(C#N)cc1 + O = N#Cc1ccc(C=CC(O)C#N)cc1                  addition of water to the C=C bond                    -0.765
N#CC=C=Cc1ccc(C#N)cc1 + [H][H] = N#CC=CCc1ccc(C#N)cc1                hydrogenation of the C=C bond                        -1.753
N#CC=C=Cc1ccc(C#N)cc1 + Br = N#CC=CC(Br)c1ccc(C#N)cc1                addition of hydrogen bromide to the C=C bond         -1.106
N#CC=C=Cc1ccc(C#N)cc1 + C=CC=C = N#Cc1ccc(C=C2CC=CCC2C#N)cc1         Diels-Alder reaction with 1,3-butadiene              -2.260